Tautomers, calculated (isolated molecules, 298.15 K, ±0.3 kcal/mol):

tautomer A: tautomer B, ΔH (A to B) (kcal/mol), ΔG (A to B) (kcal/mol)
C=C(O)CC(OC)OC: COC(CC(C)=O)OC, -10.8, -11.5
COC(C=C(C)O)OC: COC(CC(C)=O)OC, -6.8, -7.3
COC(C=CO)OC: COC(CC=O)OC, -5.2, -6.0
COC(C=[N+]([O-])O)OC: COC(C[N+](=O)[O-])OC, -13.7, -13.2
C=C(C)C(=N)O: C=C(C)C(N)=O, -10.3, -10.9
C=C(C)C=C(C)O: C=C(C)CC(C)=O, -6.7, -7.6
C=C(O)C=C(C)C: C=C(C)CC(C)=O, -9.5, -9.9
CC(=O)C=C(C)C: C=C(C)CC(C)=O, 2.7, 3.1
C=C(C)CC(=C)O: C=C(C)CC(C)=O, -10.9, -11.7
CC(C)=N: C=C(C)N, 4.0, 4.4